**Calculated conformers (gas phase, atoms numbered as in the SMILES, hydrogens last, from a machine-learned potential, ±0.004 eV)**

CC(C)(C)[C@H]1CCC[C@@H](C(=O)O)N1

conformer	shape	ΔE (eV)
1	C1-C2-C5-C6 60°; C8-C9-C10-O11 142°; C9-C10-O12-H31 -177°; C2 on C5 equatorial; C10 on C9 equatorial	0.000
2	C1-C2-C5-C6 -66°; C8-C9-C10-O11 -29°; C9-C10-O12-H31 -5°; C2 on C5 equatorial; C10 on C9 equatorial; hydrogen bond O12-H···N13 1.96 Å	0.010
3	C1-C2-C5-C6 -179°; C8-C9-C10-O11 -12°; C9-C10-O12-H31 180°; C2 on C5 equatorial; C10 on C9 equatorial	0.018
4	C1-C2-C5-C6 171°; C8-C9-C10-O11 94°; C9-C10-O12-H31 176°; C2 on C5 equatorial; C10 on C9 equatorial	0.020
5	C1-C2-C5-C6 -69°; C8-C9-C10-O11 -93°; C9-C10-O12-H31 -178°; C2 on C5 equatorial; C10 on C9 equatorial	0.064

Clc1ccc(/C=C/c2ccco2)cc1

conformer	shape	ΔE (eV)
1	C4-C5-C6-C7 0°; C6-C7-C8-C9 -180°	0.000
2	C4-C5-C6-C7 180°; C6-C7-C8-C9 0°	0.058
3	C4-C5-C6-C7 -169°; C6-C7-C8-C9 8°	0.060

COC(=O)Cc1ccco1

conformer	shape	ΔE (eV)
1	C1-O2-C3-O4 1°; O2-C3-C5-C6 -156°; C3-C5-C6-C7 -110°	0.000
2	C1-O2-C3-O4 -1°; O2-C3-C5-C6 -40°; C3-C5-C6-C7 117°	0.002
3	C1-O2-C3-O4 1°; O2-C3-C5-C6 -162°; C3-C5-C6-C7 -67°	0.036
4	C1-O2-C3-O4 0°; O2-C3-C5-C6 -130°; C3-C5-C6-C7 -67°	0.039
5	C1-O2-C3-O4 -179°; O2-C3-C5-C6 77°; C3-C5-C6-C7 27°	0.306